## Computed reaction enthalpies from bond strengths (gas phase, 298.15 K, bond dissociation enthalpies in kcal/mol, machine-learned potential, ±0.5 kcal/mol)

C=CCC(O)(Cl)C#N + Cl → ClCl + C=CCC(O)C#N
Broken: Cl-C in C=CCC(O)(Cl)C#N 70.3, Cl-H in Cl 103.0
Formed: Cl-Cl in ClCl 57.8, C-H in C=CCC(O)C#N 87.4
ΔH = 173.3 - 145.2 = 28.1 kcal/mol